# Bonds broken and formed, computed (isolated molecules, 298.15 K, bond dissociation enthalpies in kJ/mol, machine-learned potential, ±2 kJ/mol)

CSCCC(C)S + bromine (BrBr) → CC(S)CBr + CSCBr: ΔH -26 kJ/mol
  broken: C-C in CSCCC(C)S 339, Br-Br in bromine (BrBr) 192
  formed: C-Br in CC(S)CBr 295, C-Br in CSCBr 262